## Deprotonation enthalpies, computed (gas phase, 298.15 K, from a machine-learned potential, ±2 kJ/mol)

### C#Cc1sc(O)cc1F

{"ion_formed": "C#Cc1sc([O-])cc1F", "atom": "O", "deprotonation_enthalpy_kj_per_mol": 1351.6}

### CC(=O)OCC(C)S(C)(=O)=O

{"ion_formed": "[CH2-]C(=O)OCC(C)S(C)(=O)=O", "atom": "C", "deprotonation_enthalpy_kj_per_mol": 1498.9}
{"ion_formed": "[CH2-]S(=O)(=O)C(C)COC(C)=O", "atom": "C", "deprotonation_enthalpy_kj_per_mol": 1517.3}

### CC(c1ccccc1)c1cc(C(C)(C)C)nn1CO

{"ion_formed": "CC(c1ccccc1)c1cc(C(C)(C)C)nn1C[O-]", "atom": "O", "deprotonation_enthalpy_kj_per_mol": 1485.6}

### O=C(O)C1CCCOCC1

{"ion_formed": "O=C([O-])C1CCCOCC1", "atom": "O", "deprotonation_enthalpy_kj_per_mol": 1433.0}
{"ion_formed": "O=C(O)[C-]1CCCOCC1", "atom": "C", "deprotonation_enthalpy_kj_per_mol": 1527.0}

### NCCC(C=O)=NO

{"ion_formed": "NCCC(C=O)=N[O-]", "atom": "O", "deprotonation_enthalpy_kj_per_mol": 1410.3}

### CC(=O)OCNc1cccc(N)c1

{"ion_formed": "CC(=O)OCNc1cccc([NH-])c1", "atom": "N", "deprotonation_enthalpy_kj_per_mol": 1527.5}
{"ion_formed": "[CH2-]C(=O)OCNc1cccc(N)c1", "atom": "C", "deprotonation_enthalpy_kj_per_mol": 1530.8}

### COC(=O)CNc1cccc(C(F)(F)F)c1

{"ion_formed": "COC(=O)C[N-]c1cccc(C(F)(F)F)c1", "atom": "N", "deprotonation_enthalpy_kj_per_mol": 1476.2}
{"ion_formed": "COC(=O)[CH-]Nc1cccc(C(F)(F)F)c1", "atom": "C", "deprotonation_enthalpy_kj_per_mol": 1490.0}

### OB(O)C1=CCCC1

{"ion_formed": "[O-]B(O)C1=CCCC1", "atom": "O", "deprotonation_enthalpy_kj_per_mol": 1495.4}

### C=Cc1ccncc1O

{"ion_formed": "C=Cc1ccncc1[O-]", "atom": "O", "deprotonation_enthalpy_kj_per_mol": 1413.0}

### O=[N+]([O-])c1cccnc1B(O)O

{"ion_formed": "O=[N+]([O-])c1cccnc1B([O-])O", "atom": "O", "deprotonation_enthalpy_kj_per_mol": 1459.6}

### C=CC1C(=O)NC1CCO

{"ion_formed": "C=CC1C(=O)[N-]C1CCO", "atom": "N", "deprotonation_enthalpy_kj_per_mol": 1441.1}
{"ion_formed": "C=C[C-]1C(=O)NC1CCO", "atom": "C", "deprotonation_enthalpy_kj_per_mol": 1486.5}